Enthalpies of isomers, computed (gas phase, 298.15 K)

C12H12F3NS (±3 kJ/mol)

{"isomer": "C=C[C@@H](S/C=C/c1ccc(N)cc1)C(F)(F)F", "delta_h_relative_to_the_lowest_isomer_listed_kj_per_mol": 0}
{"isomer": "C=C[C@@H](N)S/C=C/c1ccc(C(F)(F)F)cc1", "delta_h_relative_to_the_lowest_isomer_listed_kj_per_mol": 7}

C6H10O3 (±1.7 kJ/mol)

{"isomer": "CC/C(O)=C/C(=O)OC", "delta_h_relative_to_the_lowest_isomer_listed_kj_per_mol": 0}
{"isomer": "C/C(=C/C(=O)O)CCO", "delta_h_relative_to_the_lowest_isomer_listed_kj_per_mol": 13}
{"isomer": "COCC/C(O)=C/C=O", "delta_h_relative_to_the_lowest_isomer_listed_kj_per_mol": 105}

C14H18OSi (±1.1 kJ/mol)

{"isomer": "C=C/C=C(\\C(=O)c1ccccc1)[Si](C)(C)C", "delta_h_relative_to_the_lowest_isomer_listed_kj_per_mol": 0}
{"isomer": "C=C/C=C(/C(=O)c1ccccc1)[Si](C)(C)C", "delta_h_relative_to_the_lowest_isomer_listed_kj_per_mol": 5}

C12H8ClN3O3 (±3 kJ/mol)

{"isomer": "O=C(Nc1cccc(Cl)c1C(=O)O)c1cnccn1", "delta_h_relative_to_the_lowest_isomer_listed_kj_per_mol": 0}
{"isomer": "O=C(O)c1cc(Cl)cc(/C=C/c2cnncn2)c1O", "delta_h_relative_to_the_lowest_isomer_listed_kj_per_mol": 130}

C18H23N3OS2 (±1.4 kJ/mol)

{"isomer": "ON[C@@H]1C[C@@]2(CCc3ccccc3)NC[C@@]2(C#C[C@H]2NCCS2)S1", "delta_h_relative_to_the_lowest_isomer_listed_kj_per_mol": 0}
{"isomer": "ON[C@@H]1C[C@@]2(CCc3ccccc3)NC[C@@]2(C#C[C@@H]2NCCS2)S1", "delta_h_relative_to_the_lowest_isomer_listed_kj_per_mol": 2}
{"isomer": "ON[C@@H]1C[C@]2(CCc3ccccc3)NC[C@@]2(C#C[C@@H]2NCCS2)S1", "delta_h_relative_to_the_lowest_isomer_listed_kj_per_mol": 122}
{"isomer": "ON[C@@H]1C[C@@]2(CCc3ccccc3)NC[C@]2(C#C[C@H]2NCCS2)S1", "delta_h_relative_to_the_lowest_isomer_listed_kj_per_mol": 136}

C11H24FN3O2Si (±1.2 kJ/mol)

{"isomer": "CN(C)C(=O)[C@@H]1NN(CCO)[C@H](F)[C@@H]1[Si](C)(C)C", "delta_h_relative_to_the_lowest_isomer_listed_kj_per_mol": 0}
{"isomer": "CN(C)C(=O)[C@@H]1NN(CCO)[C@H](F)[C@H]1[Si](C)(C)C", "delta_h_relative_to_the_lowest_isomer_listed_kj_per_mol": 2}
{"isomer": "CN(C)C(=O)[C@@H]1NN(CCO)[C@@H](F)[C@@H]1[Si](C)(C)C", "delta_h_relative_to_the_lowest_isomer_listed_kj_per_mol": 2}
{"isomer": "CN(C)C(=O)[C@@H]1NN(CCO)[C@@H](F)[C@H]1[Si](C)(C)C", "delta_h_relative_to_the_lowest_isomer_listed_kj_per_mol": 6}

C11H20BClO4S2 (±1.2 kJ/mol)

{"isomer": "CO[C@@H]1[C@@](S)(CO)CC[C@@H]2[C@@H](Cl)CSC[C@]21B(O)O", "delta_h_relative_to_the_lowest_isomer_listed_kj_per_mol": 0}
{"isomer": "CO[C@@H]1[C@@](S)(CO)CC[C@@H]2[C@@H](Cl)CSC[C@@]21B(O)O", "delta_h_relative_to_the_lowest_isomer_listed_kj_per_mol": 24}
{"isomer": "CO[C@@H]1[C@](S)(CO)CC[C@@H]2[C@H](Cl)CSC[C@@]21B(O)O", "delta_h_relative_to_the_lowest_isomer_listed_kj_per_mol": 31}
{"isomer": "CO[C@@H]1[C@@](S)(CO)CC[C@H]2[C@H](Cl)CSC[C@@]12B(O)O", "delta_h_relative_to_the_lowest_isomer_listed_kj_per_mol": 31}

C5H9FN2O (±0.8 kJ/mol)

{"isomer": "C/N=C(/CF)CC(N)=O", "delta_h_relative_to_the_lowest_isomer_listed_kj_per_mol": 0}
{"isomer": "C/N=C(\\CF)CC(N)=O", "delta_h_relative_to_the_lowest_isomer_listed_kj_per_mol": 7}